**Enthalpies of isomers (calculated, gas phase, 298.15 K)**

**C10H6FN (±0.5 kcal/mol)**

isomer: relative enthalpy (kcal/mol)
- C#Cc1c[nH]c2cc(F)ccc12: 0.0
- C#Cc1cc2[nH]ccc2cc1F: 2.5

**C16H24FNO2S (±0.3 kcal/mol)**

- CO[C@H](Sc1ccccc1)[C@]1(OC)C[C@](C)(F)CCCN1: 1.4
- CO[C@H](Sc1ccccc1)[C@@]1(OC)C[C@@](C)(F)CCCN1: 0.0
- CO[C@H](Sc1ccccc1)[C@@]1(OC)C[C@](C)(F)CCCN1: 3.3
- CO[C@H](Sc1ccccc1)[C@]1(OC)C[C@@](C)(F)CCCN1: 0.4

**C10H16NP (±0.5 kcal/mol)**

- CP(C)CCc1ccc(N)cc1: 0.0
- C=C[C@H](C#N)C[C@@H](C=C)P(C)C: 37.3
- CP(C)[C@H](N)Cc1ccccc1: 5.7
- CP(C)[C@H]1C=CCC[C@@H]1CC#N: 15.5
- C#CC/C=C\N[C@H](C=C)P(C)C: 76.7

**C13H18O2 (±0.2 kcal/mol)**

- CO[C@@H]1CC[C@H](Oc2ccccc2)CC1: 0.5
- CO[C@@H]1CC[C@@H](Oc2ccccc2)CC1: 0.0

**C8H8F2O2 (±0.2 kcal/mol)**

- C=C/C=C(\C(C)=O)C(=O)C(F)F: 0.7
- C=C/C=C(/C(C)=O)C(=O)C(F)F: 0.0

**C4H7NO4 (±0.4 kcal/mol)**

- C[C@H](CC(=O)O)[N+](=O)[O-]: 17.4
- O=C(O)C/C(CO)=N/O: 0.0
- CO/C(CC(=O)O)=N/O: 5.0
- C[C@H](CC=O)O[N+](=O)[O-]: 68.3
- CC1([N+](=O)[O-])OCCO1: 43.8
- O=C(O)/C(CCO)=N/O: 2.8
- COC[C@H]1O[C@@H]1[N+](=O)[O-]: 80.4
- CC(=O)O[C@H](C)[N+](=O)[O-]: 25.0
- O=[N+]([O-])[C@H]1O[C@@H]1CCO: 68.7
- CC(=O)N[C@H]1OCOO1: 33.3
- CC(=O)N[C@H]1COOO1: 83.7
- C[C@H](C[N+](=O)[O-])C(=O)O: 20.0

**C11H15NO (±0.2 kcal/mol)**

- O[C@H](c1ccccc1)[C@H]1CCNC1: 2.7
- O[C@H](c1ccccc1)[C@@H]1CCNC1: 0.0

**C9H10N2O3 (±0.6 kcal/mol)**

- CC(=O)NC(=O)NOc1ccccc1: 34.4
- CC(=O)Cc1ccnc(OC(C)=O)n1: 10.1
- COC(=O)c1ncccc1NC(C)=O: 3.4
- COc1ccc(/C=N/C[N+](=O)[O-])cc1: 100.7
- CN(C)c1cc(C=O)nc(C(=O)O)c1: 14.7
- CO[N@]1C[C@H]1c1ccc([N+](=O)[O-])cc1: 144.3
- CC(=O)Nc1ccnc(OC(C)=O)c1: 0.0
- O=N[C@H](Cc1ccccc1)C[N+](=O)[O-]: 129.6